# Reaction enthalpies from bond strengths (computed, isolated molecules, 298.15 K, bond dissociation enthalpies in kJ/mol, from a machine-learned potential, ±1.9 kJ/mol)

CN(CF)C(=O)CF + [H][H] (hydrogen) -> O=C(CF)NCF + C (methane): ΔH -89.9 kJ/mol
  broken: N-C in CN(CF)C(=O)CF 388.0, H-H in [H][H] (hydrogen) 435.4
  formed: N-H in O=C(CF)NCF 475.3, C-H in C (methane) 438.0

CN(CF)C(=O)CN + [H][H] (hydrogen) -> F (hydrogen fluoride) + CN(C)C(=O)CN: ΔH -66.1 kJ/mol
  broken: F-C in CN(CF)C(=O)CN 453.6, H-H in [H][H] (hydrogen) 435.4
  formed: F-H in F (hydrogen fluoride) 570.3, C-H in CN(C)C(=O)CN 384.8